**Binding of pairs of molecules, calculated (gas phase, best geometry found, against the relaxed molecules far apart, from a machine-learned potential, ±0.1 kcal/mol)**

pair: interaction energy (kcal/mol) | closest contact
S[C@@H]1C=COC1 with COC=O (methyl formate): -4.1 | H···O 2.60 Å
CS (methanethiol) with O=CC=O (glyoxal): -4.3 | H···O 2.40 Å
O=C(O)CNF with Oc1ccccc1 (phenol): -6.4 | H···O 2.49 Å
C[P@@H]CCO with COC (dimethyl ether): -6.8 | H···O 1.90 Å